**Computed isomers (gas phase, 298.15 K, from a machine-learned potential, ±0.2 kcal/mol)**

C10H14O4

| isomer | enthalpy above the lowest of these (kcal/mol) |
| --- | --- |
| O=C(O)C[C@H]1CCC=C[C@@H]1CC(=O)O | 0.0 |
| O=C(O)C[C@H]1CCC=C[C@H]1CC(=O)O | 0.7 |

C13H14O2

| isomer | enthalpy above the lowest of these (kcal/mol) |
| --- | --- |
| O=C(O)/C=C/[C@H]1C[C@@H]1Cc1ccccc1 | 0.0 |
| O=C(O)/C=C\[C@H]1C[C@@H]1Cc1ccccc1 | 0.2 |
| O=C(O)/C=C/[C@H]1C[C@H]1Cc1ccccc1 | 0.3 |
| O=C(O)/C=C\[C@H]1C[C@H]1Cc1ccccc1 | 2.0 |

C7H6OS

| isomer | enthalpy above the lowest of these (kcal/mol) |
| --- | --- |
| S=COc1ccccc1 | 0.0 |
| O=C/C=C/c1cccs1 | 1.9 |
| O=C1C[C@H]1c1cccs1 | 27.6 |
| CC#Cc1ccc(S)o1 | 34.8 |
| C#CC(=O)/C(S)=C/C=C | 49.4 |

C9H12O5

| isomer | enthalpy above the lowest of these (kcal/mol) |
| --- | --- |
| C=C[C@H](CC(=O)O)O/C=C/CC(=O)O | 0.0 |
| C=C[C@H](CC(=O)O)O/C=C\CC(=O)O | 0.3 |

C7H14N2O2

| isomer | enthalpy above the lowest of these (kcal/mol) |
| --- | --- |
| CC(=O)N[C@H]1CCC[C@@H](O)N1 | 0.0 |
| CC(=O)N[C@H]1CCC[C@H](O)N1 | 1.5 |

C10H10N2

| isomer | enthalpy above the lowest of these (kcal/mol) |
| --- | --- |
| N#CCc1cccc(/C=C\N)c1 | 0.0 |
| N#CCc1cccc(/C=C/N)c1 | 0.7 |

C8H9NO4

| isomer | enthalpy above the lowest of these (kcal/mol) |
| --- | --- |
| COC(=O)C(=O)/C=C/[C@H](O)CC#N | 0.0 |
| COC(=O)C(=O)/C=C\[C@H](O)CC#N | 0.2 |

C9H16O3

| isomer | enthalpy above the lowest of these (kcal/mol) |
| --- | --- |
| CC(C)(C)[C@H]1COC(=O)[C@@H]1CO | 0.0 |
| CC(C)(C)[C@H]1COC(=O)[C@H]1CO | 3.3 |